**Calculated bonds broken and formed (gas phase, 298.15 K, bond dissociation enthalpies in kJ/mol, ±1.9 kJ/mol)**

C#CCC#CCBr + Cl (hydrogen chloride) -> C#CCC#CC(Cl)Br + [H][H] (hydrogen)
Broken: C-H in C#CCC#CCBr 369.8, Cl-H in Cl (hydrogen chloride) 431.1
Formed: C-Cl in C#CCC#CC(Cl)Br 277.4, H-H in [H][H] (hydrogen) 435.4
ΔH = 800.9 - 712.8 = 88.1 kJ/mol